A distorted molecule: calculated positions (Å) and forces (kcal/mol/Å, ±0.2); atoms in the order of the SMILES, hydrogens last

## C[Si](C)(C)c1cc(S(C)(=O)=O)on1

Energy above the relaxed shape: 200.1 kcal/mol

Positions:
C1 1.601 -0.925 -2.389
Si2 -0.284 -0.756 -1.891
C3 -1.240 0.441 -2.947
C4 -1.050 -2.196 -1.756
C5 -0.469 -0.146 -0.262
C6 0.314 -0.407 1.030
C7 -0.015 0.384 1.912
S8 0.224 0.443 3.623
C9 0.953 1.993 3.907
O10 1.189 -0.397 3.952
O11 -1.055 0.388 4.337
O12 -0.992 1.398 1.365
N13 -1.098 1.205 0.208
H14 1.933 0.192 -2.607
H15 2.060 -1.308 -1.722
H16 1.707 -1.155 -3.527
H17 -1.072 0.047 -3.984
H18 -2.369 0.654 -2.733
H19 -0.729 1.496 -2.978
H20 -0.587 -3.009 -1.410
H21 -1.122 -2.904 -2.958
H22 -2.025 -2.397 -1.607
H23 1.150 -1.300 1.196
H24 1.083 2.156 5.035
H25 1.743 2.339 3.196
H26 0.369 2.739 3.407

Forces:
C1 -169.7 191.9 -253.7
Si2 72.1 117.2 -65.8
C3 -1.6 48.9 -25.1
C4 -48.5 -149.6 -138.4
C5 15.1 139.2 169.2
C6 69.6 -177.5 -167.9
C7 -80.0 141.6 130.8
S8 -174.3 148.0 5.5
C9 2.5 51.9 -6.5
O10 165.0 -176.7 46.7
O11 41.0 5.4 -39.0
O12 68.3 -14.3 190.9
N13 -12.7 -120.3 -250.4
H14 -10.5 -40.7 31.2
H15 151.1 -122.4 180.7
H16 -1.5 -22.8 52.3
H17 -15.4 9.0 13.0
H18 49.1 -17.9 -8.0
H19 -20.0 -43.4 5.6
H20 54.0 -64.5 54.4
H21 11.0 56.7 57.3
H22 -80.7 8.4 27.5
H23 -60.2 58.3 -10.9
H24 -0.7 -3.8 -45.1
H25 21.1 -39.5 26.0
H26 -44.2 16.8 20.0

Bond to hydrogen, length, relaxed length, force on H away from its neighbour:
C1–H14 1.186 1.090 -47.0
C1–H15 0.896 1.090 264.3
C1–H16 1.166 1.091 -46.7
C3–H17 1.122 1.092 -17.5
C3–H18 1.169 1.091 -52.2
C3–H19 1.173 1.090 -47.9
C4–H20 0.998 1.091 96.5
C4–H21 1.397 1.091 -78.6
C4–H22 1.007 1.090 80.6
C6–H23 1.234 1.074 -84.4
C9–H24 1.147 1.088 -45.0
C9–H25 1.118 1.086 -13.9
C9–H26 1.071 1.087 26.5